## Vibrations, calculated (gas phase, harmonic)

### C=C[C@H](N/C=C/[S@@](C)=O)C(N)=O, C7H12N2O2S

Harmonic vibrations (cm^-1): 42, 49, 64, 71, 94, 128, 173, 230, 241, 243, 267, 310, 363, 391, 396, 400, 474, 507, 525, 565, 607, 647, 670, 695, 760, 776, 835, 892, 949, 959, 973, 982, 988, 1012, 1071, 1104, 1109, 1166, 1220, 1253, 1297, 1316, 1326, 1331, 1334, 1373, 1453, 1462, 1469, 1497, 1605, 1680, 1694, 1777, 3036, 3041, 3148, 3151, 3157, 3161, 3178, 3190, 3248, 3588, 3601, 3725
Zero-point energy: 5.210 eV
Entropy at 298.15 K (vibrations below 60 cm^-1 counted as 60): 493.4 J/(mol K)
Rotational constants (GHz): 1.526, 0.407, 0.362

### C=C[C@H](N/C=C\[S@@](C)=O)C(N)=O, C7H12N2O2S

Harmonic vibrations (cm^-1): 37, 48, 76, 105, 119, 128, 204, 222, 228, 261, 300, 339, 351, 371, 455, 478, 531, 538, 578, 593, 642, 655, 688, 708, 755, 765, 794, 915, 946, 953, 962, 983, 995, 1030, 1046, 1059, 1114, 1126, 1216, 1260, 1286, 1316, 1332, 1353, 1389, 1393, 1447, 1456, 1470, 1505, 1653, 1684, 1692, 1756, 3045, 3048, 3153, 3156, 3163, 3165, 3190, 3218, 3249, 3484, 3531, 3686
Zero-point energy: 5.232 eV
Entropy at 298.15 K (vibrations below 60 cm^-1 counted as 60): 480.5 J/(mol K)
Rotational constants (GHz): 1.412, 0.473, 0.420

### C=C[C@H](N/C=C/[S@@](C)=O)N(C)C, C8H16N2OS

Harmonic vibrations (cm^-1): 40, 44, 63, 80, 105, 114, 174, 227, 235, 246, 253, 265, 270, 310, 359, 385, 391, 406, 418, 475, 497, 589, 647, 691, 698, 762, 826, 861, 946, 954, 958, 972, 990, 1024, 1041, 1070, 1085, 1104, 1124, 1147, 1193, 1231, 1234, 1244, 1307, 1316, 1324, 1330, 1343, 1402, 1438, 1453, 1462, 1467, 1468, 1491, 1506, 1512, 1520, 1530, 1684, 1693, 2963, 2966, 2981, 3040, 3069, 3083, 3116, 3136, 3141, 3148, 3155, 3156, 3173, 3214, 3236, 3627
Zero-point energy: 6.459 eV
Entropy at 298.15 K (vibrations below 60 cm^-1 counted as 60): 507.0 J/(mol K)
Rotational constants (GHz): 1.535, 0.377, 0.340

### C=C[C@H](N/C=C\[S@](C)=O)N(C)C, C8H16N2OS

Harmonic vibrations (cm^-1): 32, 41, 64, 75, 113, 137, 169, 220, 238, 244, 256, 276, 327, 338, 361, 369, 403, 442, 469, 477, 584, 653, 664, 692, 706, 775, 809, 876, 946, 950, 954, 968, 996, 1015, 1029, 1055, 1069, 1092, 1123, 1162, 1168, 1195, 1247, 1286, 1305, 1311, 1327, 1343, 1368, 1399, 1441, 1454, 1464, 1466, 1472, 1486, 1493, 1502, 1508, 1522, 1677, 1693, 2937, 2947, 2952, 3041, 3092, 3094, 3143, 3145, 3151, 3152, 3152, 3156, 3177, 3219, 3238, 3437
Zero-point energy: 6.468 eV
Entropy at 298.15 K (vibrations below 60 cm^-1 counted as 60): 500.3 J/(mol K)
Rotational constants (GHz): 1.410, 0.436, 0.373

### C=C[C@H](N/C=C\[S@@](C)=O)N(C)C, C8H16N2OS

Harmonic vibrations (cm^-1): 19, 40, 67, 87, 110, 128, 217, 225, 242, 246, 252, 271, 320, 330, 355, 379, 390, 461, 473, 559, 575, 632, 652, 676, 696, 780, 799, 889, 950, 961, 968, 980, 986, 1024, 1038, 1048, 1071, 1082, 1119, 1132, 1177, 1191, 1218, 1297, 1308, 1316, 1328, 1360, 1388, 1400, 1439, 1454, 1461, 1466, 1469, 1488, 1490, 1503, 1511, 1526, 1674, 1694, 2964, 2972, 3025, 3042, 3075, 3085, 3120, 3134, 3145, 3151, 3152, 3154, 3168, 3225, 3239, 3432
Zero-point energy: 6.476 eV
Entropy at 298.15 K (vibrations below 60 cm^-1 counted as 60): 496.5 J/(mol K)
Rotational constants (GHz): 1.222, 0.502, 0.445

### C=C[C@H](N/C=C/[S@](C)=O)c1ccc(C#N)cc1, C13H14N2OS

Harmonic vibrations (cm^-1): 25, 32, 41, 55, 70, 92, 117, 137, 161, 193, 210, 234, 244, 298, 312, 339, 365, 388, 406, 408, 451, 483, 490, 544, 559, 568, 630, 653, 677, 695, 735, 753, 770, 829, 839, 855, 869, 948, 956, 967, 971, 978, 991, 996, 1016, 1039, 1064, 1108, 1128, 1162, 1190, 1203, 1220, 1244, 1249, 1291, 1309, 1316, 1325, 1326, 1336, 1369, 1441, 1452, 1460, 1469, 1510, 1544, 1615, 1658, 1681, 1694, 2281, 2977, 3040, 3146, 3147, 3156, 3158, 3176, 3177, 3198, 3198, 3209, 3212, 3242, 3624
Zero-point energy: 6.614 eV
Entropy at 298.15 K (vibrations below 60 cm^-1 counted as 60): 562.8 J/(mol K)
Rotational constants (GHz): 0.501, 0.247, 0.187